## Calculated bond lengths and angles of O=[N+]([O-])[C@H]1C[C@@H]2CCCOC[C@@]2(/N=N/c2cc(Cl)ns2)C1 (gas phase, atoms numbered as in the SMILES, hydrogens last)

bond: length (Å)
- O1=N2: 1.221
- N2-O3: 1.223
- N2-C4: 1.502
- C4-C5: 1.535
- C5-C6: 1.531
- C6-C7: 1.526
- C7-C8: 1.524
- C8-C9: 1.516
- C9-O10: 1.424
- O10-C11: 1.403
- C11-C12: 1.542
- C12-N13: 1.474
- N13=N14: 1.248
- N14-C15: 1.405
- C15:C16: 1.366
- C16:C17: 1.418
- C17-Cl18: 1.716
- C17:N19: 1.307
- N19:S20: 1.651
- C12-C21: 1.532
- C21-C4: 1.534
- C12-C6: 1.551
- S20:C15: 1.720

angle: value (degrees)
- O1-N2-O3: 125.1
- O1-N2-C4: 117.7
- O3-N2-C4: 117.2
- N2-C4-C5: 110.0
- N2-C4-C21: 109.8
- C5-C4-C21: 105.9
- C4-C5-C6: 106.4
- C5-C6-C7: 111.9
- C5-C6-C12: 102.7
- C7-C6-C12: 116.8
- C6-C7-C8: 115.0
- C7-C8-C9: 114.1
- C8-C9-O10: 110.3
- C9-O10-C11: 115.2